Computed positions (pm), displacements from the relaxed shape (pm), forces (nN, ±0.014) and work on the way back, half of force times distance (zJ), distorted molecules. Atoms in the order of the SMILES, hydrogens last

N#CC/C=C/CC=O:

15
positions, displacements, forces, work
N -111.3 -132.3 -313.5 8.3 7.3 -20.1 12.262 0.375 8.977 38
C -7.3 -128.9 -238.7 12.8 1.7 -3.4 -14.849 0.126 -10.479 77
C 107.5 -127.1 -156.8 3.1 -7.7 2.9 1.094 8.410 -0.516 31
C 93.0 -39.9 -24.4 6.5 16.7 -0.3 26.230 -17.095 -19.403 55
C -3.1 -4.8 17.8 24.7 3.3 -5.5 -40.391 14.087 10.734 505
C -28.3 64.4 143.5 12.7 11.2 -15.3 -2.723 -4.588 6.995 96
C -91.9 201.9 155.6 -2.1 6.0 -0.4 2.591 -3.355 -2.217 12
O -121.0 264.0 57.8 -7.5 6.2 2.4 -0.931 1.340 -0.484 -7
H 140.6 -222.5 -160.5 -6.3 -3.1 -11.0 2.284 -4.915 1.974 10
H 186.1 -66.1 -210.8 10.7 -4.7 8.2 -1.081 -1.206 0.156 2
H 177.2 -59.2 21.0 0.7 -7.2 -15.1 7.256 0.450 4.497 33
H -118.5 -10.7 -38.4 -1.2 0.6 -0.6 5.645 -0.114 1.319 4
H -110.8 -15.0 223.3 0.8 -12.1 2.5 2.973 3.524 -3.954 25
H 57.8 41.2 206.9 3.8 -10.5 -6.1 0.340 1.808 0.553 11
H -100.5 234.3 256.4 2.7 -8.3 1.1 -0.699 1.151 1.846 5

Sum of the work: 898 zJ. Energy above the relaxed shape: 888 zJ

C#CC/C(=C\c1ccncc1)C1CC1:

27
positions, displacements, forces, work
C 89.0 -85.4 323.0 0.9 -6.0 -2.4 0.632 2.322 11.880 21
C 84.6 -84.7 208.3 3.0 26.9 -1.2 -2.516 -4.832 -14.318 60
C 72.8 -149.5 67.7 -0.6 -1.7 -0.2 2.557 6.765 1.607 7
C -56.3 -85.9 -11.3 -7.3 4.7 -11.2 5.908 -14.201 11.926 122
C -43.0 19.5 -74.0 2.5 3.3 7.1 15.803 4.209 4.326 -42
C 83.8 99.3 -97.6 13.8 -2.3 14.0 -11.015 -1.966 -11.340 153
C 81.5 151.3 -235.8 -3.9 -2.0 4.8 7.652 1.452 6.063 2
C 205.1 226.8 -263.1 11.2 -8.0 6.1 -8.999 -1.306 -11.968 82
N 298.9 260.4 -187.5 12.2 -9.2 -8.0 2.669 1.451 8.747 25
C 270.8 230.1 -53.9 0.3 8.3 1.9 4.180 -1.131 3.026 1
C 170.3 141.9 -12.0 4.7 2.7 5.1 4.686 0.557 9.317 -36
C -174.4 -173.0 37.1 0.0 -8.0 9.9 16.774 -2.909 -11.125 43
C -286.0 -111.9 1.0 24.1 -9.0 -10.8 -21.648 4.871 -5.931 251
C -250.8 -134.9 137.5 5.2 -5.5 -11.9 -6.414 1.125 17.437 124
H 92.6 -43.1 418.8 -1.2 9.0 -9.1 0.132 -0.343 1.339 8
H 184.8 -110.9 41.8 20.4 4.5 24.5 -4.221 -2.645 -1.472 67
H 57.0 -255.5 77.8 -12.2 1.2 17.6 0.773 -0.425 0.086 4
H -114.4 35.4 -124.6 22.5 -7.0 8.7 -15.441 5.868 -11.193 243
H 7.6 131.5 -307.7 -6.0 2.1 10.1 -1.087 -0.372 -1.126 3
H 209.2 267.1 -384.6 2.1 -7.5 -15.6 0.397 -1.897 5.451 35
H 344.4 254.4 37.1 -0.5 2.5 20.4 -1.980 0.084 -4.370 44
H 155.1 92.8 103.0 -2.5 -14.9 17.0 1.498 3.403 -4.934 69
H -175.1 -276.3 9.6 -6.7 -5.1 3.0 1.287 -0.774 0.093 2
H -392.2 -169.5 -38.9 -2.6 -3.4 -14.2 5.330 1.880 1.583 21
H -314.6 -3.4 -14.8 1.1 -3.4 5.2 2.453 -2.113 -0.545 -4
H -289.8 -225.4 202.9 8.7 -15.4 -4.3 0.485 3.361 -2.366 19
H -232.4 -44.6 206.2 -10.2 -0.3 -0.4 0.104 -2.430 -2.190 0

Sum of the work: 1324 zJ. Energy above the relaxed shape: 1326 zJ

O=C(O)C(=O)C(=O)B(O)O:

13
positions, displacements, forces, work
O -101.8 -167.0 -12.7 0.4 -0.9 -1.0 -4.564 0.671 -0.217 1
C 14.0 -176.1 1.6 -3.2 0.3 1.7 4.903 -1.446 -0.450 8
O 88.3 -281.8 -36.1 -2.0 -0.9 1.2 1.257 1.784 1.140 1
C 98.7 -63.8 61.8 0.5 0.0 -1.6 -4.775 0.104 -0.369 1
O 212.9 -72.0 85.8 -2.0 0.4 -4.5 4.077 -0.124 0.770 6
C 11.9 60.1 89.9 -3.4 -2.1 -0.1 1.232 0.959 0.487 3
O -0.1 98.3 205.7 2.7 0.7 0.7 -0.303 -0.374 -0.876 1
B -43.7 148.8 -32.8 0.9 0.7 -1.1 -1.053 -0.419 0.933 1
O -124.2 252.5 -1.9 -1.2 -1.3 1.1 0.156 0.366 0.484 0
O -13.5 109.9 -157.8 -2.6 -2.1 -0.5 0.407 0.050 -0.264 1
H 30.7 -344.9 -75.4 1.0 1.2 -0.5 -1.369 -1.411 -0.836 1
H -132.5 263.6 94.5 0.4 -0.6 2.3 0.143 -0.208 -0.834 1
H -47.1 167.0 -227.2 2.4 -1.0 -2.2 -0.114 0.047 0.028 0

Sum of the work: 26 zJ. Energy above the relaxed shape: 25 zJ

[N-]=[N+]=Nc1ccc(C2CC2)o1:

18
positions, displacements, forces, work
N -45.0 -136.6 361.6 -4.1 16.4 -5.3 25.363 -9.637 22.430 190
N -118.8 -107.8 299.3 -1.9 10.0 8.4 -23.252 9.509 -22.581 25
N -210.9 -86.8 220.8 -0.2 -3.6 3.1 -3.571 0.819 -1.187 3
C -186.9 -23.9 99.4 -13.0 8.1 5.9 7.110 -1.227 0.926 48
C -254.6 20.6 -5.5 -3.8 6.4 2.2 1.051 0.365 -1.578 3
C -156.0 54.3 -114.2 2.4 0.6 -3.9 -4.508 -2.144 3.267 12
C -40.0 12.2 -65.0 -6.3 -16.2 -1.4 6.075 4.534 -1.106 55
C 98.0 51.8 -110.2 -2.4 5.8 9.0 1.389 -0.840 -4.285 23
C 217.6 91.4 -18.9 2.2 7.1 10.3 -11.940 -12.819 4.880 34
C 216.4 -57.0 -76.2 7.3 -3.4 11.4 -0.486 13.330 -2.647 40
O -38.7 -23.9 61.6 3.0 0.9 -1.3 -5.741 -1.815 3.263 12
H -360.3 15.9 -4.3 -2.2 -3.3 4.3 -1.243 0.631 -0.608 1
H -183.5 98.6 -205.5 -1.3 3.1 1.0 0.189 0.435 -1.399 0
H 90.1 92.2 -223.6 -9.9 4.1 -5.0 1.063 -1.302 4.594 19
H 192.6 89.8 87.7 -0.6 -4.9 11.8 0.558 1.098 -0.837 8
H 275.8 151.3 -60.0 -12.4 -2.1 8.5 8.541 8.274 -4.957 83
H 165.7 -126.6 -33.9 -17.2 7.9 -12.7 -3.373 -7.536 5.068 33
H 275.0 -64.7 -158.4 -2.8 14.2 8.5 2.776 -1.675 -3.243 30

Sum of the work: 619 zJ. Energy above the relaxed shape: 630 zJ